**Conformers of C=C(C)[C@@H]1O[C@H]1CC(C)=O (calculated, isolated molecules, atoms numbered as in the SMILES, hydrogens last, ±0.1 kcal/mol)**

conformer: shape | ΔE (kcal/mol)
1: C1-C2-C4-O5 -6°; O5-C6-C7-C8 158°; C6-C7-C8-C9 175° | 0.00
2: C1-C2-C4-O5 -2°; O5-C6-C7-C8 -76°; C6-C7-C8-C9 84° | 0.24
3: C1-C2-C4-O5 -3°; O5-C6-C7-C8 35°; C6-C7-C8-C9 -96° | 0.27